# Conformers, calculated (isolated molecules, atoms numbered as in the SMILES, hydrogens last, from a machine-learned potential, ±0.4 kJ/mol)

## CC[C@]12CCCC[C@@H]1[C@H]2[N+](=O)[O-]

conformer: shape | relative energy (kJ/mol)
1: C1-C2-C3-C4 -83°; C8-C9-N10-O11 26°; C2 on C3 axial; C9 on C3 equatorial; C9 on C8 equatorial | 0.0
2: C1-C2-C3-C4 -85°; C8-C9-N10-O11 -155° | 8.6
3: C1-C2-C3-C4 -180°; C8-C9-N10-O11 -159°; C2 on C3 axial; C9 on C3 equatorial; C9 on C8 equatorial | 11.3
4: C1-C2-C3-C4 31°; C8-C9-N10-O11 26°; C2 on C3 axial; C9 on C3 equatorial; C9 on C8 equatorial | 19.9

## CSCOC(=O)OCBr

1: C1-S2-C3-O4 93°; S2-C3-O4-C5 -86°; C3-O4-C5-O6 -2°; O4-C5-O7-C8 176°; C5-O7-C8-Br9 -84° | 0.0
2: C1-S2-C3-O4 70°; S2-C3-O4-C5 179°; C3-O4-C5-O6 -1°; O4-C5-O7-C8 -175°; C5-O7-C8-Br9 84° | 2.2
3: C1-S2-C3-O4 -69°; S2-C3-O4-C5 -176°; C3-O4-C5-O6 1°; O4-C5-O7-C8 -176°; C5-O7-C8-Br9 84° | 2.8
4: C1-S2-C3-O4 70°; S2-C3-O4-C5 -177°; C3-O4-C5-O6 -4°; O4-C5-O7-C8 -6°; C5-O7-C8-Br9 -78° | 10.5
5: C1-S2-C3-O4 69°; S2-C3-O4-C5 177°; C3-O4-C5-O6 -1°; O4-C5-O7-C8 180°; C5-O7-C8-Br9 177° | 12.4

## C=C[C@H]1C[N@]1[S@](C)=O

1: C1-C2-C3-C4 146°; C4-N5-S6-C7 88° | 0.0
2: C1-C2-C3-C4 -76°; C4-N5-S6-C7 87° | 2.0
3: C1-C2-C3-C4 33°; C4-N5-S6-C7 87° | 6.6

## C=C[C@H]1C[N@]1[S@@](C)=O

1: C1-C2-C3-C4 148°; C4-N5-S6-C7 -152° | 0.0
2: C1-C2-C3-C4 -75°; C4-N5-S6-C7 -154° | 2.5
3: C1-C2-C3-C4 32°; C4-N5-S6-C7 -154° | 7.6